Calculated enthalpies of isomers (isolated molecules, 298.15 K)

**C6H12N2O3 (±0.9 kJ/mol)**

isomer: relative enthalpy (kJ/mol)
- O/N=C/ON[C@@H]1CCCCO1: 0
- O/N=C\ON[C@@H]1CCCCO1: 2

**C8H8BNO5 (±1 kJ/mol)**

- O=[N+]([O-])c1ccc([C@@H]2O[C@H]2B(O)O)cc1: 0
- O=[N+]([O-])c1ccc([C@@H]2O[C@@H]2B(O)O)cc1: 6

**C11H18N2O2S (±1.1 kJ/mol)**

- CC(=O)N[C@@]12C[C@@H](C(N)=O)[C@@H]1CSC[C@H]2C: 0
- CC(=O)N[C@@]12C[C@@H](C(N)=O)[C@@H]1CSC[C@@H]2C: 2
- CC(=O)N[C@@]12C[C@H](C(N)=O)[C@@H]1CSC[C@H]2C: 8
- CC(=O)N[C@@]12C[C@@H](C(N)=O)[C@H]1CSC[C@H]2C: 29

**C9H15NOS (±0.9 kJ/mol)**

- C1N[C@@H]2CC[C@@H]3SCC[C@H]3[C@@H]2O1: 0
- C1N[C@@H]2CC[C@H]3SCC[C@@H]3[C@@H]2O1: 2
- C1N[C@@H]2CC[C@@H]3SCC[C@@H]3[C@H]2O1: 6
- C1N[C@@H]2CC[C@@H]3SCC[C@@H]3[C@@H]2O1: 7

**C10H13N5O (±1.1 kJ/mol)**

- CN(C)c1c(/C=N/O)c(N)cc2[nH]ncc12: 0
- CN(C)c1c(/C=N\O)c(N)cc2[nH]ncc12: 9

**C13H16OS (±1 kJ/mol)**

- C=C[C@H](C[C@H](C=C)[C@@H]1CO1)c1cccs1: 0
- C=C[C@@H](C[C@H](C=C)[C@H]1CO1)c1cccs1: 1
- C=C[C@H](C[C@H](C=C)[C@H]1CO1)c1cccs1: 1
- C=C[C@@H](C[C@H](C=C)[C@@H]1CO1)c1cccs1: 2

**C7H11NO3 (±2 kJ/mol)**

- CC(=O)[C@@H]1C[C@@H](CN)OC1=O: 0
- CC(=O)NCC(=O)/C=C/CO: 61
- CC(=O)CC[C@@](O)(C#N)CO: 63
- NCC(=O)OC(=O)CC1CC1: 87
- CC(=O)N[C@@H](C=O)C[C@H]1CO1: 127
- C=C[C@@H](O/C=C\N)OC(C)=O: 142
- C=CCN[C@@H](C(=O)O)[C@H]1CO1: 189
- C=CCC/C(=N/O)OC(C)=O: 212

**C11H12N2O2 (±3 kJ/mol)**

- N#CCC[C@@H](C(=O)O)c1ccc(N)cc1: 0
- N#CC[C@@H](Cc1ccc(N)cc1)C(=O)O: 5
- CC(=O)O[C@@H](C#N)Cc1ccc(N)cc1: 48
- C#C[C@@H](CN)Cc1ccc([N+](=O)[O-])cc1: 481
- C#CC[C@@H](CN)c1ccc([N+](=O)[O-])cc1: 486